## Effects of one substituent, computed (isolated molecules, 298.15 K, ±0.5 kcal/mol)

### Addition of methanol to the carbonyl group with CO

substituent,molecule,product,reaction enthalpy (kcal/mol)
nitro,O=C(C[N+](=O)[O-])c1cccc(C(F)(F)F)c1,COC(O)(C[N+](=O)[O-])c1cccc(C(F)(F)F)c1,-14.1
methylsulfonyl,CS(=O)(=O)CC(=O)c1cccc(C(F)(F)F)c1,COC(O)(CS(C)(=O)=O)c1cccc(C(F)(F)F)c1,-13.0
fluoro,O=C(CF)c1cccc(C(F)(F)F)c1,COC(O)(CF)c1cccc(C(F)(F)F)c1,-12.4
dimethylamino,CN(C)CC(=O)c1cccc(C(F)(F)F)c1,COC(O)(CN(C)C)c1cccc(C(F)(F)F)c1,-12.0
bromo,O=C(CBr)c1cccc(C(F)(F)F)c1,COC(O)(CBr)c1cccc(C(F)(F)F)c1,-11.5
acetoxy,CC(=O)OCC(=O)c1cccc(C(F)(F)F)c1,COC(O)(COC(C)=O)c1cccc(C(F)(F)F)c1,-10.8
carboxy,O=C(O)CC(=O)c1cccc(C(F)(F)F)c1,COC(O)(CC(=O)O)c1cccc(C(F)(F)F)c1,-10.7
vinyl,C=CCC(=O)c1cccc(C(F)(F)F)c1,C=CCC(O)(OC)c1cccc(C(F)(F)F)c1,-10.7
trifluoromethyl,O=C(CC(F)(F)F)c1cccc(C(F)(F)F)c1,COC(O)(CC(F)(F)F)c1cccc(C(F)(F)F)c1,-9.8
cyclopropyl,O=C(CC1CC1)c1cccc(C(F)(F)F)c1,COC(O)(CC1CC1)c1cccc(C(F)(F)F)c1,-9.7
H,CC(=O)c1cccc(C(F)(F)F)c1,COC(C)(O)c1cccc(C(F)(F)F)c1,-7.8
ethyl,CCCC(=O)c1cccc(C(F)(F)F)c1,CCCC(O)(OC)c1cccc(C(F)(F)F)c1,-7.5

### Bond dissociation enthalpy

substituent,molecule,product,bond dissociation enthalpy (kcal/mol)
tert-butyl,CC(C)(C)CC(O)CF,CC(C)(C)CC([O])CF + [H],107.2
4-fluorophenyl,OC(CF)Cc1ccc(F)cc1,[O]C(CF)Cc1ccc(F)cc1 + [H],107.5
amino,NCC(O)CF,NCC([O])CF + [H],107.6
phenyl,OC(CF)Cc1ccccc1,[O]C(CF)Cc1ccccc1 + [H],107.7
carboxymethyl,O=C(O)CCC(O)CF,[O]C(CF)CCC(=O)O + [H],107.9
methyl,CCC(O)CF,CCC([O])CF + [H],108.0
propargyl,C#CCCC(O)CF,C#CCCC([O])CF + [H],108.2
benzyl,OC(CF)CCc1ccccc1,[O]C(CF)CCc1ccccc1 + [H],108.2
H,CC(O)CF,CC([O])CF + [H],108.3
hydroxy,OCC(O)CF,[O]C(CO)CF + [H],108.4
hydroxymethyl,OCCC(O)CF,[O]C(CF)CCO + [H],109.1
formyl,O=CCC(O)CF,[O]C(CF)CC=O + [H],109.4

substituent,molecule,product,bond dissociation enthalpy (kcal/mol)
methyl,CNC(=O)NCC(=O)O,CN[C]=O + [NH]CC(=O)O,94.2
ethyl,CCNC(=O)NCC(=O)O,CCN[C]=O + [NH]CC(=O)O,94.3
H,NC(=O)NCC(=O)O,N[C]=O + [NH]CC(=O)O,94.7
2-hydroxyethyl,O=C(O)CNC(=O)NCCO,[NH]CC(=O)O + O=[C]NCCO,94.8
2-oxopropyl,CC(=O)CNC(=O)NCC(=O)O,CC(=O)CN[C]=O + [NH]CC(=O)O,95.0
methoxymethyl,COCNC(=O)NCC(=O)O,COCN[C]=O + [NH]CC(=O)O,95.7
difluoromethyl,O=C(O)CNC(=O)NC(F)F,[NH]CC(=O)O + O=[C]NC(F)F,96.7
trifluoromethoxy,O=C(O)CNC(=O)NOC(F)(F)F,[NH]CC(=O)O + O=[C]NOC(F)(F)F,98.5